**Computed conformers (isolated molecules, atoms numbered as in the SMILES, hydrogens last, ±0.1 kcal/mol)**

CC(C)[C@@H]1CCCC[C@@H]1S

| conformer | shape | energy above the lowest (kcal/mol) |
| --- | --- | --- |
| 1 | C1-C2-C4-C5 177°; C8-C9-S10-H28 -66°; C2 on C4 equatorial; S10 on C9 axial | 0.00 |
| 2 | C1-C2-C4-C5 -88°; C8-C9-S10-H28 -66°; C2 on C4 equatorial; S10 on C9 axial | 2.10 |
| 3 | C1-C2-C4-C5 -52°; C8-C9-S10-H28 75°; C2 on C4 axial; S10 on C9 equatorial | 4.34 |
| 4 | C1-C2-C4-C5 180°; C8-C9-S10-H28 169° | 5.45 |
| 5 | C1-C2-C4-C5 -143°; C8-C9-S10-H28 59°; C2 on C4 axial; S10 on C9 equatorial | 6.29 |

CC(C)[C@@H]1CCCC[C@H]1S

| conformer | shape | energy above the lowest (kcal/mol) |
| --- | --- | --- |
| 1 | C1-C2-C4-C5 64°; C8-C9-S10-H28 62°; C2 on C4 equatorial; S10 on C9 equatorial | 0.00 |
| 2 | C1-C2-C4-C5 -150°; C8-C9-S10-H28 -47°; C2 on C4 equatorial; S10 on C9 equatorial | 1.73 |
| 3 | C1-C2-C4-C5 -147°; C8-C9-S10-H28 -166°; C2 on C4 equatorial; S10 on C9 equatorial | 2.84 |
| 4 | C1-C2-C4-C5 -135°; C8-C9-S10-H28 -171°; C2 on C4 equatorial; S10 on C9 equatorial | 3.63 |
| 5 | C1-C2-C4-C5 49°; C8-C9-S10-H28 -67° | 4.89 |

CC(C)[C@@H]1CCCC[C@@H]1S(C)(=O)=O

| conformer | shape | energy above the lowest (kcal/mol) |
| --- | --- | --- |
| 1 | C1-C2-C4-C5 -175°; C8-C9-S10-C11 45°; C2 on C4 equatorial; S10 on C9 axial | 0.00 |
| 2 | C1-C2-C4-C5 -169°; C8-C9-S10-C11 145°; C2 on C4 equatorial; S10 on C9 axial | 0.34 |
| 3 | C1-C2-C4-C5 -87°; C8-C9-S10-C11 48°; C2 on C4 equatorial; S10 on C9 axial | 1.42 |
| 4 | C1-C2-C4-C5 -86°; C8-C9-S10-C11 154°; C2 on C4 equatorial; S10 on C9 axial | 1.58 |
| 5 | C1-C2-C4-C5 -70°; C8-C9-S10-C11 -48°; C2 on C4 axial; S10 on C9 equatorial | 2.85 |

CC(C)[C@@H]1CCCC[C@H]1S(C)(=O)=O

| conformer | shape | energy above the lowest (kcal/mol) |
| --- | --- | --- |
| 1 | C1-C2-C4-C5 63°; C8-C9-S10-C11 78°; C2 on C4 equatorial; S10 on C9 equatorial | 0.00 |
| 2 | C1-C2-C4-C5 60°; C8-C9-S10-C11 -149°; C2 on C4 equatorial; S10 on C9 equatorial | 0.61 |
| 3 | C1-C2-C4-C5 -48°; C8-C9-S10-C11 -70°; C2 on C4 axial; S10 on C9 axial | 1.03 |
| 4 | C1-C2-C4-C5 -148°; C8-C9-S10-C11 -42°; C2 on C4 equatorial; S10 on C9 equatorial | 2.60 |